Conformers, calculated (gas phase, atoms numbered as in the SMILES, hydrogens last, machine-learned potential, ±0.1 kcal/mol)

C=C(C)[C@H](O)/C=C\c1ccc(F)cc1:

conformer	shape	energy above the lowest (kcal/mol)
1	C1-C2-C4-O5 134°; C2-C4-O5-H21 175°; C2-C4-C6-C7 -108°; C6-C7-C8-C9 -144°	0.00
2	C1-C2-C4-O5 14°; C2-C4-O5-H21 48°; C2-C4-C6-C7 -137°; C6-C7-C8-C9 -39°	0.21
3	C1-C2-C4-O5 3°; C2-C4-O5-H21 -77°; C2-C4-C6-C7 -142°; C6-C7-C8-C9 -36°	0.36
4	C1-C2-C4-O5 -116°; C2-C4-O5-H21 -175°; C2-C4-C6-C7 -111°; C6-C7-C8-C9 41°	0.56
5	C1-C2-C4-O5 -119°; C2-C4-O5-H21 57°; C2-C4-C6-C7 -92°; C6-C7-C8-C9 -83°	1.91

CN(C)[C@H]1CC[C@H](CC(F)(F)F)CC[C@H]1NC(=O)O:

conformer	shape	energy above the lowest (kcal/mol)
1	C1-N2-C4-C5 64°; C6-C7-C8-C9 61°; C7-C8-C9-F10 48°; C14-C15-N16-C17 -71°; C15-N16-C17-O18 9°	0.00
2	C1-N2-C4-C5 176°; C6-C7-C8-C9 58°; C7-C8-C9-F10 -73°; C14-C15-N16-C17 -72°; C15-N16-C17-O18 12°	0.04
3	C1-N2-C4-C5 -177°; C6-C7-C8-C9 -71°; C7-C8-C9-F10 60°; C14-C15-N16-C17 -71°; C15-N16-C17-O18 10°	1.28
4	C1-N2-C4-C5 -176°; C6-C7-C8-C9 61°; C7-C8-C9-F10 49°; C14-C15-N16-C17 -151°; C15-N16-C17-O18 1°	1.98
5	C1-N2-C4-C5 57°; C6-C7-C8-C9 63°; C7-C8-C9-F10 -71°; C14-C15-N16-C17 -150°; C15-N16-C17-O18 3°	2.05

CN(C)[C@H]1CC[C@H](CC(F)(F)F)CC[C@@H]1NC(=O)O:

conformer	shape	energy above the lowest (kcal/mol)
1	C1-N2-C4-C5 -56°; C6-C7-C8-C9 60°; C7-C8-C9-F10 169°; C14-C15-N16-C17 73°; C15-N16-C17-O18 -13°	0.00
2	C1-N2-C4-C5 -55°; C6-C7-C8-C9 162°; C7-C8-C9-F10 -169°; C14-C15-N16-C17 72°; C15-N16-C17-O18 -14°	0.80
3	C1-N2-C4-C5 64°; C6-C7-C8-C9 71°; C7-C8-C9-F10 176°; C14-C15-N16-C17 77°; C15-N16-C17-O18 -10°	1.10
4	C1-N2-C4-C5 62°; C6-C7-C8-C9 154°; C7-C8-C9-F10 -59°; C14-C15-N16-C17 147°; C15-N16-C17-O18 2°	2.46
5	C1-N2-C4-C5 -48°; C6-C7-C8-C9 62°; C7-C8-C9-F10 167°; C14-C15-N16-C17 -63°; C15-N16-C17-O18 15°	2.69

CN(C)[C@H]1CC[C@@H](CC(F)(F)F)CC[C@H]1NC(=O)O:

conformer	shape	energy above the lowest (kcal/mol)
1	C1-N2-C4-C5 177°; C6-C7-C8-C9 -69°; C7-C8-C9-F10 -49°; C14-C15-N16-C17 -72°; C15-N16-C17-O18 12°	0.00
2	C1-N2-C4-C5 165°; C6-C7-C8-C9 -170°; C7-C8-C9-F10 48°; C14-C15-N16-C17 -70°; C15-N16-C17-O18 11°; hydrogen bond N16-H···N2 2.10 Å	0.54
3	C1-N2-C4-C5 72°; C6-C7-C8-C9 -61°; C7-C8-C9-F10 -170°; C14-C15-N16-C17 -75°; C15-N16-C17-O18 13°	0.83
4	C1-N2-C4-C5 53°; C6-C7-C8-C9 -156°; C7-C8-C9-F10 -61°; C14-C15-N16-C17 -153°; C15-N16-C17-O18 0°	1.03
5	C1-N2-C4-C5 178°; C6-C7-C8-C9 54°; C7-C8-C9-F10 -65°; C14-C15-N16-C17 -72°; C15-N16-C17-O18 11°	1.59

F[C@H](Nc1nccc2c1CCCO2)c1cnc2cnccc2c1:

conformer	shape	energy above the lowest (kcal/mol)
1	F1-C2-N3-C4 76°; C2-N3-C4-N5 21°; F1-C2-C14-C15 179°	0.00
2	F1-C2-N3-C4 77°; C2-N3-C4-N5 18°; F1-C2-C14-C15 176°	0.03
3	F1-C2-N3-C4 76°; C2-N3-C4-N5 22°; F1-C2-C14-C15 -21°	0.65
4	F1-C2-N3-C4 143°; C2-N3-C4-N5 -7°; F1-C2-C14-C15 25°	2.40
5	F1-C2-N3-C4 -66°; C2-N3-C4-N5 -8°; F1-C2-C14-C15 -3°	3.29

C=C(/C=C\OC)NC(C)=O:

conformer	shape	energy above the lowest (kcal/mol)
1	C1-C2-C3-C4 -180°; C3-C4-O5-C6 -171°; C1-C2-N7-C8 -2°; C2-N7-C8-C9 -177°	0.00
2	C1-C2-C3-C4 -178°; C3-C4-O5-C6 -171°; C1-C2-N7-C8 -3°; C2-N7-C8-C9 0°	3.77
3	C1-C2-C3-C4 14°; C3-C4-O5-C6 171°; C1-C2-N7-C8 4°; C2-N7-C8-C9 -177°	4.19
4	C1-C2-C3-C4 -14°; C3-C4-O5-C6 -173°; C1-C2-N7-C8 -5°; C2-N7-C8-C9 -177°	4.22